Bond lengths and angles (calculated, gas phase, atoms numbered as in the SMILES, hydrogens last):

c1ccc(N[C@H]2C[C@@H]3CCCC[C@@H]3CO2)nc1:

{"bond": "C1:C2", "length_angstrom": 1.392}
{"bond": "C2:C3", "length_angstrom": 1.382}
{"bond": "C3:C4", "length_angstrom": 1.404}
{"bond": "C4-N5", "length_angstrom": 1.379}
{"bond": "N5-C6", "length_angstrom": 1.426}
{"bond": "C6-C7", "length_angstrom": 1.527}
{"bond": "C7-C8", "length_angstrom": 1.530}
{"bond": "C8-C9", "length_angstrom": 1.530}
{"bond": "C9-C10", "length_angstrom": 1.524}
{"bond": "C10-C11", "length_angstrom": 1.524}
{"bond": "C11-C12", "length_angstrom": 1.527}
{"bond": "C12-C13", "length_angstrom": 1.529}
{"bond": "C13-C14", "length_angstrom": 1.522}
{"bond": "C14-O15", "length_angstrom": 1.419}
{"bond": "C4:N16", "length_angstrom": 1.338}
{"bond": "N16:C17", "length_angstrom": 1.334}
{"bond": "C17:C1", "length_angstrom": 1.386}
{"bond": "O15-C6", "length_angstrom": 1.424}
{"bond": "C13-C8", "length_angstrom": 1.535}
{"bond": "C1-H18", "length_angstrom": 1.079}
{"bond": "C2-H19", "length_angstrom": 1.081}
{"bond": "C3-H20", "length_angstrom": 1.077}
{"bond": "N5-H21", "length_angstrom": 1.004}
{"bond": "C6-H22", "length_angstrom": 1.096}
{"bond": "C7-H23", "length_angstrom": 1.090}
{"bond": "C7-H24", "length_angstrom": 1.092}
{"bond": "C8-H25", "length_angstrom": 1.095}
{"bond": "C9-H26", "length_angstrom": 1.094}
{"bond": "C9-H27", "length_angstrom": 1.092}
{"bond": "C10-H28", "length_angstrom": 1.094}
{"bond": "C10-H29", "length_angstrom": 1.091}
{"bond": "C11-H30", "length_angstrom": 1.093}
{"bond": "C11-H31", "length_angstrom": 1.091}
{"bond": "C12-H32", "length_angstrom": 1.094}
{"bond": "C12-H33", "length_angstrom": 1.093}
{"bond": "C13-H34", "length_angstrom": 1.095}
{"bond": "C14-H35", "length_angstrom": 1.097}
{"bond": "C14-H36", "length_angstrom": 1.089}
{"bond": "C17-H37", "length_angstrom": 1.083}

{"angle": "C2-C1-C17", "value_degrees": 117.4}
{"angle": "C1-C2-C3", "value_degrees": 119.8}
{"angle": "C2-C3-C4", "value_degrees": 118.2}
{"angle": "C3-C4-N5", "value_degrees": 123.7}
{"angle": "C3-C4-N16", "value_degrees": 122.4}
{"angle": "N5-C4-N16", "value_degrees": 113.8}
{"angle": "C4-N5-C6", "value_degrees": 126.9}
{"angle": "N5-C6-C7", "value_degrees": 113.1}
{"angle": "N5-C6-O15", "value_degrees": 109.8}
{"angle": "C7-C6-O15", "value_degrees": 110.9}
{"angle": "C6-C7-C8", "value_degrees": 112.1}
{"angle": "C7-C8-C9", "value_degrees": 112.4}
{"angle": "C7-C8-C13", "value_degrees": 109.7}
{"angle": "C9-C8-C13", "value_degrees": 112.0}

c1ccc(N[C@H]2CCCCCCO2)cc1:

{"bond": "C1:C2", "length_angstrom": 1.392}
{"bond": "C2:C3", "length_angstrom": 1.386}
{"bond": "C3:C4", "length_angstrom": 1.399}
{"bond": "C4-N5", "length_angstrom": 1.394}
{"bond": "N5-C6", "length_angstrom": 1.436}
{"bond": "C6-C7", "length_angstrom": 1.526}
{"bond": "C7-C8", "length_angstrom": 1.533}
{"bond": "C8-C9", "length_angstrom": 1.530}
{"bond": "C9-C10", "length_angstrom": 1.529}
{"bond": "C10-C11", "length_angstrom": 1.530}
{"bond": "C11-C12", "length_angstrom": 1.525}
{"bond": "C12-O13", "length_angstrom": 1.421}
{"bond": "C4:C14", "length_angstrom": 1.398}
{"bond": "C14:C15", "length_angstrom": 1.391}
{"bond": "C15:C1", "length_angstrom": 1.389}
{"bond": "O13-C6", "length_angstrom": 1.417}
{"bond": "C1-H16", "length_angstrom": 1.080}
{"bond": "C2-H17", "length_angstrom": 1.081}
{"bond": "C3-H18", "length_angstrom": 1.083}
{"bond": "N5-H19", "length_angstrom": 1.006}
{"bond": "C6-H20", "length_angstrom": 1.095}
{"bond": "C7-H21", "length_angstrom": 1.093}
{"bond": "C7-H22", "length_angstrom": 1.091}
{"bond": "C8-H23", "length_angstrom": 1.090}
{"bond": "C8-H24", "length_angstrom": 1.090}
{"bond": "C9-H25", "length_angstrom": 1.093}
{"bond": "C9-H26", "length_angstrom": 1.092}
{"bond": "C10-H27", "length_angstrom": 1.092}
{"bond": "C10-H28", "length_angstrom": 1.093}
{"bond": "C11-H29", "length_angstrom": 1.093}
{"bond": "C11-H30", "length_angstrom": 1.093}
{"bond": "C12-H31", "length_angstrom": 1.093}
{"bond": "C12-H32", "length_angstrom": 1.090}
{"bond": "C14-H33", "length_angstrom": 1.080}
{"bond": "C15-H34", "length_angstrom": 1.081}

{"angle": "C2-C1-C15", "value_degrees": 119.0}
{"angle": "C1-C2-C3", "value_degrees": 120.5}
{"angle": "C2-C3-C4", "value_degrees": 120.6}
{"angle": "C3-C4-N5", "value_degrees": 119.4}
{"angle": "C3-C4-C14", "value_degrees": 119.0}
{"angle": "N5-C4-C14", "value_degrees": 121.5}
{"angle": "C4-N5-C6", "value_degrees": 121.4}
{"angle": "N5-C6-C7", "value_degrees": 109.3}
{"angle": "N5-C6-O13", "value_degrees": 112.1}
{"angle": "C7-C6-O13", "value_degrees": 113.5}
{"angle": "C6-C7-C8", "value_degrees": 112.0}
{"angle": "C7-C8-C9", "value_degrees": 114.0}
{"angle": "C8-C9-C10", "value_degrees": 116.4}
{"angle": "C9-C10-C11", "value_degrees": 116.7}

c1ccc(N[C@H]2CCCCO2)c(NC[C@H]2CC[C@H]3CCCC[C@H]32)c1:

{"bond": "C1:C2", "length_angstrom": 1.388}
{"bond": "C2:C3", "length_angstrom": 1.393}
{"bond": "C3:C4", "length_angstrom": 1.387}
{"bond": "C4-N5", "length_angstrom": 1.434}
{"bond": "N5-C6", "length_angstrom": 1.440}
{"bond": "C6-C7", "length_angstrom": 1.518}
{"bond": "C7-C8", "length_angstrom": 1.526}
{"bond": "C8-C9", "length_angstrom": 1.525}
{"bond": "C9-C10", "length_angstrom": 1.518}
{"bond": "C10-O11", "length_angstrom": 1.420}
{"bond": "C4:C12", "length_angstrom": 1.410}
{"bond": "C12-N13", "length_angstrom": 1.376}
{"bond": "N13-C14", "length_angstrom": 1.444}
{"bond": "C14-C15", "length_angstrom": 1.516}
{"bond": "C15-C16", "length_angstrom": 1.540}
{"bond": "C16-C17", "length_angstrom": 1.545}
{"bond": "C17-C18", "length_angstrom": 1.539}
{"bond": "C18-C19", "length_angstrom": 1.526}
{"bond": "C19-C20", "length_angstrom": 1.526}
{"bond": "C20-C21", "length_angstrom": 1.524}
{"bond": "C21-C22", "length_angstrom": 1.525}
{"bond": "C22-C23", "length_angstrom": 1.528}
{"bond": "C12:C24", "length_angstrom": 1.401}
{"bond": "C24:C1", "length_angstrom": 1.391}
{"bond": "O11-C6", "length_angstrom": 1.420}
{"bond": "C23-C15", "length_angstrom": 1.536}
{"bond": "C23-C18", "length_angstrom": 1.536}
{"bond": "C1-H25", "length_angstrom": 1.081}
{"bond": "C2-H26", "length_angstrom": 1.080}
{"bond": "C3-H27", "length_angstrom": 1.084}
{"bond": "N5-H28", "length_angstrom": 1.010}
{"bond": "C6-H29", "length_angstrom": 1.104}
{"bond": "C7-H30", "length_angstrom": 1.092}
{"bond": "C7-H31", "length_angstrom": 1.092}
{"bond": "C8-H32", "length_angstrom": 1.090}
{"bond": "C8-H33", "length_angstrom": 1.094}
{"bond": "C9-H34", "length_angstrom": 1.091}
{"bond": "C9-H35", "length_angstrom": 1.092}
{"bond": "C10-H36", "length_angstrom": 1.098}
{"bond": "C10-H37", "length_angstrom": 1.087}
{"bond": "N13-H38", "length_angstrom": 1.008}
{"bond": "C14-H39", "length_angstrom": 1.093}
{"bond": "C14-H40", "length_angstrom": 1.100}
{"bond": "C15-H41", "length_angstrom": 1.094}
{"bond": "C16-H42", "length_angstrom": 1.092}
{"bond": "C16-H43", "length_angstrom": 1.089}
{"bond": "C17-H44", "length_angstrom": 1.089}
{"bond": "C17-H45", "length_angstrom": 1.090}
{"bond": "C18-H46", "length_angstrom": 1.094}
{"bond": "C19-H47", "length_angstrom": 1.094}
{"bond": "C19-H48", "length_angstrom": 1.093}
{"bond": "C20-H49", "length_angstrom": 1.093}
{"bond": "C20-H50", "length_angstrom": 1.091}
{"bond": "C21-H51", "length_angstrom": 1.096}
{"bond": "C21-H52", "length_angstrom": 1.092}
{"bond": "C22-H53", "length_angstrom": 1.095}
{"bond": "C22-H54", "length_angstrom": 1.092}
{"bond": "C23-H55", "length_angstrom": 1.095}
{"bond": "C24-H56", "length_angstrom": 1.080}

{"angle": "C2-C1-C24", "value_degrees": 120.9}
{"angle": "C1-C2-C3", "value_degrees": 118.7}
{"angle": "C2-C3-C4", "value_degrees": 121.3}
{"angle": "C3-C4-N5", "value_degrees": 121.7}
{"angle": "C3-C4-C12", "value_degrees": 120.2}
{"angle": "N5-C4-C12", "value_degrees": 118.1}
{"angle": "C4-N5-C6", "value_degrees": 115.1}
{"angle": "N5-C6-C7", "value_degrees": 111.2}
{"angle": "N5-C6-O11", "value_degrees": 106.6}
{"angle": "C7-C6-O11", "value_degrees": 110.4}
{"angle": "C6-C7-C8", "value_degrees": 110.0}
{"angle": "C7-C8-C9", "value_degrees": 110.3}
{"angle": "C8-C9-C10", "value_degrees": 109.8}
{"angle": "C9-C10-O11", "value_degrees": 110.8}

c1ccc(N[C@H]2OCC[C@H]3CCCO[C@H]32)cc1:

{"bond": "C1:C2", "length_angstrom": 1.392}
{"bond": "C2:C3", "length_angstrom": 1.386}
{"bond": "C3:C4", "length_angstrom": 1.399}
{"bond": "C4-N5", "length_angstrom": 1.396}
{"bond": "N5-C6", "length_angstrom": 1.417}
{"bond": "C6-O7", "length_angstrom": 1.422}
{"bond": "O7-C8", "length_angstrom": 1.416}
{"bond": "C8-C9", "length_angstrom": 1.517}
{"bond": "C9-C10", "length_angstrom": 1.526}
{"bond": "C10-C11", "length_angstrom": 1.529}
{"bond": "C11-C12", "length_angstrom": 1.526}
{"bond": "C12-C13", "length_angstrom": 1.517}
{"bond": "C13-O14", "length_angstrom": 1.420}
{"bond": "O14-C15", "length_angstrom": 1.417}
{"bond": "C4:C16", "length_angstrom": 1.397}
{"bond": "C16:C17", "length_angstrom": 1.391}
{"bond": "C17:C1", "length_angstrom": 1.389}
{"bond": "C15-C6", "length_angstrom": 1.523}
{"bond": "C15-C10", "length_angstrom": 1.529}
{"bond": "C1-H18", "length_angstrom": 1.080}
{"bond": "C2-H19", "length_angstrom": 1.081}
{"bond": "C3-H20", "length_angstrom": 1.083}
{"bond": "N5-H21", "length_angstrom": 1.008}
{"bond": "C6-H22", "length_angstrom": 1.099}
{"bond": "C8-H23", "length_angstrom": 1.088}
{"bond": "C8-H24", "length_angstrom": 1.100}
{"bond": "C9-H25", "length_angstrom": 1.092}
{"bond": "C9-H26", "length_angstrom": 1.090}
{"bond": "C10-H27", "length_angstrom": 1.096}
{"bond": "C11-H28", "length_angstrom": 1.091}
{"bond": "C11-H29", "length_angstrom": 1.094}
{"bond": "C12-H30", "length_angstrom": 1.091}
{"bond": "C12-H31", "length_angstrom": 1.091}
{"bond": "C13-H32", "length_angstrom": 1.088}
{"bond": "C13-H33", "length_angstrom": 1.098}
{"bond": "C15-H34", "length_angstrom": 1.099}
{"bond": "C16-H35", "length_angstrom": 1.080}
{"bond": "C17-H36", "length_angstrom": 1.081}

{"angle": "C2-C1-C17", "value_degrees": 118.9}
{"angle": "C1-C2-C3", "value_degrees": 120.5}
{"angle": "C2-C3-C4", "value_degrees": 120.7}
{"angle": "C3-C4-N5", "value_degrees": 118.7}
{"angle": "C3-C4-C16", "value_degrees": 118.7}
{"angle": "N5-C4-C16", "value_degrees": 122.6}
{"angle": "C4-N5-C6", "value_degrees": 121.2}
{"angle": "N5-C6-O7", "value_degrees": 110.2}
{"angle": "N5-C6-C15", "value_degrees": 109.6}
{"angle": "O7-C6-C15", "value_degrees": 111.6}
{"angle": "C6-O7-C8", "value_degrees": 111.9}
{"angle": "O7-C8-C9", "value_degrees": 110.8}
{"angle": "C8-C9-C10", "value_degrees": 109.8}
{"angle": "C9-C10-C11", "value_degrees": 113.6}

c1ccc(N[C@H]2OCC[C@H]3CCCO[C@@H]32)cc1:

{"bond": "C1:C2", "length_angstrom": 1.392}
{"bond": "C2:C3", "length_angstrom": 1.387}
{"bond": "C3:C4", "length_angstrom": 1.399}
{"bond": "C4-N5", "length_angstrom": 1.397}
{"bond": "N5-C6", "length_angstrom": 1.425}
{"bond": "C6-O7", "length_angstrom": 1.421}
{"bond": "O7-C8", "length_angstrom": 1.420}
{"bond": "C8-C9", "length_angstrom": 1.519}
{"bond": "C9-C10", "length_angstrom": 1.523}
{"bond": "C10-C11", "length_angstrom": 1.523}
{"bond": "C11-C12", "length_angstrom": 1.526}
{"bond": "C12-C13", "length_angstrom": 1.519}
{"bond": "C13-O14", "length_angstrom": 1.422}
{"bond": "O14-C15", "length_angstrom": 1.416}
{"bond": "C4:C16", "length_angstrom": 1.397}
{"bond": "C16:C17", "length_angstrom": 1.391}
{"bond": "C17:C1", "length_angstrom": 1.389}
{"bond": "C15-C6", "length_angstrom": 1.519}
{"bond": "C15-C10", "length_angstrom": 1.523}
{"bond": "C1-H18", "length_angstrom": 1.080}
{"bond": "C2-H19", "length_angstrom": 1.081}
{"bond": "C3-H20", "length_angstrom": 1.083}
{"bond": "N5-H21", "length_angstrom": 1.008}
{"bond": "C6-H22", "length_angstrom": 1.103}
{"bond": "C8-H23", "length_angstrom": 1.098}
{"bond": "C8-H24", "length_angstrom": 1.087}
{"bond": "C9-H25", "length_angstrom": 1.093}
{"bond": "C9-H26", "length_angstrom": 1.092}
{"bond": "C10-H27", "length_angstrom": 1.097}
{"bond": "C11-H28", "length_angstrom": 1.091}
{"bond": "C11-H29", "length_angstrom": 1.095}
{"bond": "C12-H30", "length_angstrom": 1.091}
{"bond": "C12-H31", "length_angstrom": 1.092}
{"bond": "C13-H32", "length_angstrom": 1.098}
{"bond": "C13-H33", "length_angstrom": 1.088}
{"bond": "C15-H34", "length_angstrom": 1.101}
{"bond": "C16-H35", "length_angstrom": 1.080}
{"bond": "C17-H36", "length_angstrom": 1.081}

{"angle": "C2-C1-C17", "value_degrees": 119.0}
{"angle": "C1-C2-C3", "value_degrees": 120.5}
{"angle": "C2-C3-C4", "value_degrees": 120.5}
{"angle": "C3-C4-N5", "value_degrees": 119.5}
{"angle": "C3-C4-C16", "value_degrees": 119.0}
{"angle": "N5-C4-C16", "value_degrees": 121.5}
{"angle": "C4-N5-C6", "value_degrees": 119.6}
{"angle": "N5-C6-O7", "value_degrees": 109.2}
{"angle": "N5-C6-C15", "value_degrees": 110.3}
{"angle": "O7-C6-C15", "value_degrees": 108.3}
{"angle": "C6-O7-C8", "value_degrees": 111.3}
{"angle": "O7-C8-C9", "value_degrees": 111.1}
{"angle": "C8-C9-C10", "value_degrees": 109.8}
{"angle": "C9-C10-C11", "value_degrees": 114.3}

c1ccc(N[C@H]2OCC[C@@H]3CCCO[C@H]32)cc1:

{"bond": "C1:C2", "length_angstrom": 1.389}
{"bond": "C2:C3", "length_angstrom": 1.392}
{"bond": "C3:C4", "length_angstrom": 1.397}
{"bond": "C4-N5", "length_angstrom": 1.398}
{"bond": "N5-C6", "length_angstrom": 1.439}
{"bond": "C6-O7", "length_angstrom": 1.416}
{"bond": "O7-C8", "length_angstrom": 1.425}
{"bond": "C8-C9", "length_angstrom": 1.518}
{"bond": "C9-C10", "length_angstrom": 1.522}
{"bond": "C10-C11", "length_angstrom": 1.523}
{"bond": "C11-C12", "length_angstrom": 1.526}
{"bond": "C12-C13", "length_angstrom": 1.519}
{"bond": "C13-O14", "length_angstrom": 1.422}
{"bond": "O14-C15", "length_angstrom": 1.417}
{"bond": "C4:C16", "length_angstrom": 1.399}
{"bond": "C16:C17", "length_angstrom": 1.386}
{"bond": "C17:C1", "length_angstrom": 1.393}
{"bond": "C15-C6", "length_angstrom": 1.524}
{"bond": "C15-C10", "length_angstrom": 1.524}
{"bond": "C1-H18", "length_angstrom": 1.080}
{"bond": "C2-H19", "length_angstrom": 1.081}
{"bond": "C3-H20", "length_angstrom": 1.080}
{"bond": "N5-H21", "length_angstrom": 1.009}
{"bond": "C6-H22", "length_angstrom": 1.094}
{"bond": "C8-H23", "length_angstrom": 1.093}
{"bond": "C8-H24", "length_angstrom": 1.087}
{"bond": "C9-H25", "length_angstrom": 1.093}
{"bond": "C9-H26", "length_angstrom": 1.092}
{"bond": "C10-H27", "length_angstrom": 1.095}
{"bond": "C11-H28", "length_angstrom": 1.095}
{"bond": "C11-H29", "length_angstrom": 1.091}
{"bond": "C12-H30", "length_angstrom": 1.091}
{"bond": "C12-H31", "length_angstrom": 1.092}
{"bond": "C13-H32", "length_angstrom": 1.097}
{"bond": "C13-H33", "length_angstrom": 1.088}
{"bond": "C15-H34", "length_angstrom": 1.099}
{"bond": "C16-H35", "length_angstrom": 1.083}
{"bond": "C17-H36", "length_angstrom": 1.081}

{"angle": "C2-C1-C17", "value_degrees": 119.0}
{"angle": "C1-C2-C3", "value_degrees": 121.1}
{"angle": "C2-C3-C4", "value_degrees": 119.9}
{"angle": "C3-C4-N5", "value_degrees": 121.9}
{"angle": "C3-C4-C16", "value_degrees": 119.0}
{"angle": "N5-C4-C16", "value_degrees": 119.1}
{"angle": "C4-N5-C6", "value_degrees": 119.7}
{"angle": "N5-C6-O7", "value_degrees": 112.7}
{"angle": "N5-C6-C15", "value_degrees": 109.2}
{"angle": "O7-C6-C15", "value_degrees": 109.2}
{"angle": "C6-O7-C8", "value_degrees": 113.7}
{"angle": "O7-C8-C9", "value_degrees": 110.9}
{"angle": "C8-C9-C10", "value_degrees": 109.4}
{"angle": "C9-C10-C11", "value_degrees": 114.5}